A distorted molecule: calculated positions (Å) and forces (eV/Å, ±0.009); atoms in the order of the SMILES, hydrogens last

# CC(C)[C@@H]1CC[C@H]1S

Energy above the relaxed shape: 8.095 eV

atom x y z Fx Fy Fz
C1 -0.685 0.911 2.165 6.717 3.618 -9.530
C2 -0.812 -0.217 1.214 5.783 7.496 -5.092
C3 -0.573 -1.484 1.483 5.364 -7.683 4.990
C4 0.224 0.234 -0.104 5.168 -0.999 4.651
C5 0.231 1.576 -0.815 -6.552 -10.674 -4.059
C6 0.735 0.776 -2.006 -2.217 0.369 -5.620
C7 0.329 -0.532 -1.430 -2.443 -1.227 1.462
S8 1.641 -1.955 -1.521 -2.060 0.812 -0.814
H9 0.350 0.941 2.444 0.333 0.083 1.010
H10 -1.329 0.757 2.782 -7.126 -0.547 7.960
H11 -0.809 1.941 1.435 -0.155 -2.683 2.542
H12 -1.433 -0.002 0.515 -6.257 0.656 -3.396
H13 0.601 -1.572 2.115 -3.052 0.612 -0.986
H14 -0.200 -2.342 0.838 -1.899 1.294 -0.048
H15 -1.320 -1.595 2.259 -0.072 -2.227 0.482
H16 1.327 0.101 0.335 -1.817 0.409 -0.275
H17 -0.790 1.731 -1.155 -0.576 0.514 0.425
H18 0.604 2.378 -0.694 5.349 10.093 2.901
H19 0.205 0.917 -3.170 0.931 0.119 3.114
H20 1.718 0.841 -2.357 1.849 0.047 0.515
H21 -0.860 -0.719 -1.466 2.566 -0.673 -1.372
H22 1.318 -2.469 -2.777 0.164 0.590 1.143